**Effects of one substituent, calculated (gas phase, 298.15 K, machine-learned potential, ±0.5 kcal/mol)**

Bond dissociation enthalpy:

substituent      molecule                   product                         bond dissociation enthalpy (kcal/mol)
trimethylsilyl   C[Si](C)(C)c1cccc(F)c1     C[Si](C)(C)c1c[c]cc(F)c1 + [H]  112.4
tert-butyl       CC(C)(C)c1cccc(F)c1        CC(C)(C)c1c[c]cc(F)c1 + [H]     112.7
ethyl            CCc1cccc(F)c1              CCc1c[c]cc(F)c1 + [H]           112.8
benzyl           Fc1cccc(Cc2ccccc2)c1       Fc1c[c]cc(Cc2ccccc2)c1 + [H]    112.9
aminomethyl      NCc1cccc(F)c1              NCc1c[c]cc(F)c1 + [H]           112.9
methylthio       CSc1cccc(F)c1              CSc1c[c]cc(F)c1 + [H]           112.9
mercapto         Fc1cccc(S)c1               Fc1c[c]cc(S)c1 + [H]            112.9
phenyl           Fc1cccc(-c2ccccc2)c1       Fc1c[c]cc(-c2ccccc2)c1 + [H]    112.9
H                Fc1ccccc1 (fluorobenzene)  Fc1c[c]ccc1 + [H]               112.9
methoxycarbonyl  COC(=O)c1cccc(F)c1         COC(=O)c1c[c]cc(F)c1 + [H]      113.3
formyl           O=Cc1cccc(F)c1             O=Cc1c[c]cc(F)c1 + [H]          113.4
trifluoromethyl  Fc1cccc(C(F)(F)F)c1        Fc1c[c]cc(C(F)(F)F)c1 + [H]     113.7

Deprotonation enthalpy:

substituent      molecule                   product                       deprotonation enthalpy (kcal/mol)
cyano            CP(C)C(O)(O)CC#N           CP(C)C([O-])(O)CC#N           341.8
nitro            CP(C)C(O)(O)C[N+](=O)[O-]  CP(C)C([O-])(O)C[N+](=O)[O-]  343.0
trifluoromethyl  CP(C)C(O)(O)CC(F)(F)F      CP(C)C([O-])(O)CC(F)(F)F      345.1
hydroxy          CP(C)C(O)(O)CO             CP(C)C([O-])(O)CO             346.3
hydroxymethyl    CP(C)C(O)(O)CCO            CP(C)C([O-])(O)CCO            348.2
phenyl           CP(C)C(O)(O)Cc1ccccc1      CP(C)C([O-])(O)Cc1ccccc1      349.0
4-aminophenyl    CP(C)C(O)(O)Cc1ccc(N)cc1   CP(C)C([O-])(O)Cc1ccc(N)cc1   352.0
methoxy          COCC(O)(O)P(C)C            COCC([O-])(O)P(C)C            352.5
H                CP(C)C(C)(O)O              CP(C)C(C)([O-])O              355.4

Proton affinity:

substituent      molecule                 product                      proton affinity (kcal/mol)
cyano            N#CN1CCOC(F)C1           N#CN1CC[OH+]C(F)C1           174.3
nitro            O=[N+]([O-])N1CCOC(F)C1  O=[N+]([O-])N1CC[OH+]C(F)C1  175.0
trifluoromethyl  FC1CN(C(F)(F)F)CCO1      FC1CN(C(F)(F)F)CC[OH+]1      179.3
mercapto         FC1CN(S)CCO1             FC1CN(S)CC[OH+]1             180.8
methoxycarbonyl  COC(=O)N1CCOC(F)C1       COC(=O)N1CC[OH+]C(F)C1       184.0
methylthio       CSN1CCOC(F)C1            CSN1CC[OH+]C(F)C1            186.0
hydroxy          ON1CCOC(F)C1             ON1CC[OH+]C(F)C1             187.1
H                FC1CNCCO1                FC1CNCC[OH+]1                188.8
benzyl           FC1CN(Cc2ccccc2)CCO1     FC1CN(Cc2ccccc2)CC[OH+]1     189.4
isopropyl        CC(C)N1CCOC(F)C1         CC(C)N1CC[OH+]C(F)C1         189.6
dimethylamino    CN(C)N1CCOC(F)C1         CN(C)N1CC[OH+]C(F)C1         189.8
tert-butyl       CC(C)(C)N1CCOC(F)C1      CC(C)(C)N1CC[OH+]C(F)C1      190.3